Geometry, calculated (gas phase, Å, at the energy minimum):

33
C12H20S
H -0.916 3.044 1.136
C 1.112 2.298 -0.847
H 0.905 -0.309 -1.700
S -1.734 0.252 -1.203
C 1.021 0.179 0.419
H -1.164 -2.425 -1.340
C -1.874 1.810 -0.298
C -0.846 2.002 0.813
C -0.762 -3.145 0.647
H 1.444 3.329 -0.728
H -0.555 -4.155 0.298
H 1.107 -2.415 -0.101
H 1.197 2.138 1.285
C 2.220 1.352 -1.305
C 0.491 -2.289 0.791
H -1.285 -3.220 1.603
H 2.429 -0.798 -0.954
H 1.836 0.061 1.141
C -1.593 -2.330 -0.338
H 3.129 1.534 -0.726
H -2.640 -2.622 -0.394
C 1.659 -0.027 -0.966
H 1.105 -2.549 1.654
C -1.425 -0.888 0.159
H 0.315 2.287 -1.591
H 2.469 1.466 -2.359
H -0.238 -0.625 1.920
H -2.195 -0.689 0.907
C -0.029 -0.841 0.867
H -2.879 1.894 0.118
H -1.774 2.584 -1.059
H -1.145 1.405 1.677
C 0.613 1.691 0.476

Structure: C1C[C@H]2CCS[C@H]3CCC[C@H]3[C@H]2C1